Geometry and vibrations of CC(C)(C)C1(O[C@@]2(Cl)N[C@@H]3CCC[C@@H](O)[C@@H](C(N)=O)[C@@H]32)CCCC1, C18H31ClN2O3 (computed, isolated molecules, Å, at the energy minimum):

Vibrational wavenumbers, cm⁻¹: 19, 46, 55, 65, 76, 95, 102, 121, 135, 151, 158, 180, 204, 214, 218, 222, 238, 245, 256, 264, 279, 306, 326, 339, 346, 354, 363, 388, 392, 413, 418, 437, 442, 463, 477, 488, 509, 552, 558, 570, 592, 600, 638, 654, 696, 703, 720, 732, 765, 800, 835, 847, 857, 866, 882, 900, 924, 929, 934, 951, 953, 954, 965, 968, 978, 985, 1017, 1028, 1038, 1047, 1047, 1063, 1064, 1084, 1094, 1118, 1137, 1141, 1149, 1162, 1171, 1195, 1199, 1208, 1211, 1220, 1247, 1258, 1266, 1269, 1274, 1276, 1287, 1292, 1295, 1306, 1317, 1332, 1347, 1351, 1356, 1367, 1373, 1384, 1395, 1398, 1404, 1412, 1415, 1429, 1430, 1435, 1458, 1479, 1480, 1489, 1492, 1496, 1497, 1498, 1500, 1502, 1509, 1518, 1522, 1530, 1635, 1738, 2997, 3026, 3029, 3033, 3036, 3038, 3039, 3041, 3047, 3055, 3074, 3078, 3078, 3087, 3092, 3095, 3100, 3102, 3105, 3109, 3111, 3119, 3126, 3127, 3136, 3159, 3160, 3550, 3565, 3702, 3742
Zero-point energy: 303.8 kcal/mol
Entropy at 298.15 K (vibrations below 60 cm^-1 counted as 60): 675.2 J/(mol K)
Rotational constants (GHz): 0.366, 0.170, 0.165

55
CC(C)(C)C1(O[C@@]2(Cl)N[C@@H]3CCC[C@@H](O)[C@@H](C(N)=O)[C@@H]32)CCCC1
C 0.3286 1.3829 -0.1421
H -0.5103 -5.2494 0.6410
H -0.8256 -4.0435 1.8763
N 3.2180 0.0067 -0.0503
H -1.5448 2.5356 0.0545
O 1.0438 3.3869 1.7082
C -1.8815 -0.4935 1.8407
C -0.5300 3.3535 -1.6312
C 1.7429 1.9395 -0.1287
H 3.6433 -0.7533 0.4515
C 1.8290 3.3250 0.5311
C -0.0894 0.2708 -1.1462
C -2.9472 -1.3716 1.1879
H 2.1320 2.0145 -1.1436
H 1.4338 -2.9659 1.3523
C -0.1973 -3.2500 -0.0717
H -2.5184 -0.9880 -0.8864
H 0.2275 -3.0580 -2.1967
H -1.8835 0.4897 1.3669
H 1.4082 2.7073 2.2896
H -1.7266 0.9524 -2.2734
H 2.8823 3.4813 0.7908
C -0.7884 -1.8202 0.0963
H 1.6923 -4.2583 0.1816
H 1.8450 -2.5714 -0.3230
H 2.0721 4.4171 -1.2743
O -0.0336 -1.0764 -0.9090
C 2.5796 0.9547 0.6695
H -1.9964 -4.3125 0.5832
H 0.3254 -0.6987 1.6281
H -3.9057 -0.8696 1.0663
H -2.7037 -2.6983 -0.5423
C -0.0281 4.5511 -0.8258
H -1.4458 3.6307 -2.1602
H -3.1122 -2.2603 1.8014
C -2.3161 -1.7603 -0.1528
H 0.1991 3.0596 -2.3893
H -1.3632 -3.7398 -1.8520
H -0.1396 5.4548 -1.4265
H -0.6604 4.6819 0.0550
H -2.0303 -0.3521 2.9101
Cl 0.9702 0.3546 -2.6910
H 0.0741 1.0666 0.8632
H 0.0785 -4.7228 -1.6186
C 1.4316 4.4691 -0.3893
C -0.5997 -1.2604 1.5221
C -0.9330 -4.2594 0.8143
N -1.3339 0.9362 -1.3419
O 2.6415 1.0155 1.8912
C -0.8551 2.1904 -0.7179
C 1.2841 -3.2552 0.3114
H 2.9819 -0.1235 -1.0196
C -0.3233 -3.7129 -1.5260
H -0.5285 -2.0980 2.2152
H 1.6867 5.3945 0.1301